Computed dissociation curves (gas phase, molecules kept rigid in the shapes that they have in contact, zero with the same shapes far apart, ±0.4 kJ/mol):

BrC1=NNCC1 and dimethyl sulfide, CSC, H···S:

| distance (Å) | interaction energy (kJ/mol) |
| --- | --- |
| 2.11 | -13 |
| 2.31 | -25 |
| 2.51 | -27 |
| 2.71 | -26 |
| 2.91 | -23 |
| 3.21 | -17 |
| 3.51 | -13 |
| 4.01 | -8 |
| 4.51 | -5 |
| 5.51 | -2 |
| 6.51 | -1 |
| 8.51 | 0 |

C/C=N/O and water, O, N···H:

| distance (Å) | interaction energy (kJ/mol) |
| --- | --- |
| 1.68 | -7 |
| 1.88 | -29 |
| 2.08 | -34 |
| 2.28 | -31 |
| 2.48 | -27 |
| 2.78 | -19 |
| 3.08 | -13 |
| 3.58 | -7 |
| 4.08 | -4 |
| 5.08 | -2 |
| 6.08 | -1 |
| 8.08 | 0 |

hydrogen bromide, Br and acetamide, CC(N)=O, Br···O:

| distance (Å) | interaction energy (kJ/mol) |
| --- | --- |
| 2.78 | -15 |
| 2.98 | -32 |
| 3.18 | -36 |
| 3.38 | -34 |
| 3.58 | -29 |
| 3.88 | -22 |
| 4.18 | -17 |
| 4.68 | -10 |
| 5.18 | -6 |
| 6.18 | -3 |
| 7.18 | -1 |
| 9.18 | -1 |